Geometry, computed (isolated molecules, Å, at the energy minimum)

58
C19H34N2O3
H 2.233 -2.572 1.302
H -1.941 2.714 -3.708
H 1.046 -0.147 0.682
H 2.518 1.518 -1.390
H 0.213 1.002 2.024
C -0.761 3.570 -0.020
C 0.296 -3.414 -0.502
C -1.573 1.149 -2.463
H -0.616 -3.233 3.635
H -1.685 0.385 -3.234
H -1.625 5.105 -1.172
C 0.179 2.033 1.649
H 0.507 0.641 -2.781
H -3.264 4.044 -2.320
C -0.456 -2.393 0.353
H 1.717 3.052 -1.052
H 1.363 -0.967 -1.956
C 0.080 -2.220 1.772
C 0.453 1.338 -0.759
O 0.685 -5.148 1.196
C -2.578 3.320 -1.878
C 1.585 -2.173 2.082
N 1.491 2.672 1.618
C -0.462 2.080 0.251
C -1.343 4.064 -1.345
C -0.115 -4.801 2.302
H -1.418 1.556 0.316
C 1.832 2.022 -0.709
C -0.600 -1.022 -0.334
O 1.698 -0.769 -1.078
H 0.217 2.333 -2.657
C 0.062 -3.382 2.788
H 0.143 4.139 0.195
C 2.427 2.040 0.693
H 1.883 2.701 2.548
H -0.419 -1.357 2.219
H 0.181 -5.464 3.116
N -2.359 2.294 -2.887
H -0.935 -1.176 -1.364
H -3.117 2.857 -1.047
H -0.583 4.098 -2.127
H 1.980 -1.219 2.434
H -0.449 2.596 2.342
H -0.077 -3.341 -1.529
H 1.359 -3.183 -0.538
H -2.060 0.753 -1.573
C 0.651 -0.151 -0.329
H -1.482 -2.772 0.458
H 2.705 1.020 0.992
H -1.474 3.855 0.761
C -0.062 1.380 -2.210
C 0.110 -4.854 -0.062
H 3.345 2.628 0.689
H 0.603 -5.517 -0.772
H -0.958 -5.110 -0.047
O 1.426 -3.112 3.166
H -1.401 -0.484 0.177
H -1.175 -4.980 2.082
SMILES: O[C@H](C[C@H]1CCOC[C@H]2OC[C@@H]12)[C@@]12CCNCCC[C@@H]1CNCC2